Bonds broken and formed (computed, isolated molecules, 298.15 K, bond dissociation enthalpies in kJ/mol, ±2 kJ/mol):

C=CCCC(=N)[N+](=O)[O-] + C (methane) -> C=CCCC(C)=N + O=[NH+][O-]: ΔH 21.6 kJ/mol
  broken: C-N in C=CCCC(=N)[N+](=O)[O-] 248.5, C-H in C (methane) 438.0
  formed: C-C in C=CCCC(C)=N 370.4, N-H in O=[NH+][O-] 294.5